**Effects of one substituent (computed, isolated molecules, 298.15 K)**

Bond dissociation enthalpy (±2 kJ/mol)

substituent,molecule,product,bond dissociation enthalpy (kJ/mol)
cyclobutyl,O=CN(COC(F)(F)F)CC1CCC1,O=C[N]CC1CCC1 + [CH2]OC(F)(F)F,398.3
H,CN(C=O)COC(F)(F)F,C[N]C=O + [CH2]OC(F)(F)F,399.7
hydroxy,O=CN(CO)COC(F)(F)F,O=C[N]CO + [CH2]OC(F)(F)F,400.1
nitro,O=CN(COC(F)(F)F)C[N+](=O)[O-],O=C[N]C[N+](=O)[O-] + [CH2]OC(F)(F)F,409.3
bromo,O=CN(CBr)COC(F)(F)F,O=C[N]CBr + [CH2]OC(F)(F)F,412.7

Hydrogenation of the C=C bond with [H][H] (±4 kJ/mol)

substituent,molecule,product,reaction enthalpy (kJ/mol)
difluoromethyl,FC(F)C1=CC(c2ccc(Cl)cc2)C1,FC(F)C1CC(c2ccc(Cl)cc2)C1,-143.3
fluoromethyl,FCC1=CC(c2ccc(Cl)cc2)C1,FCC1CC(c2ccc(Cl)cc2)C1,-138.7
acetoxy,CC(=O)OC1=CC(c2ccc(Cl)cc2)C1,CC(=O)OC1CC(c2ccc(Cl)cc2)C1,-136.4
dimethylphosphino,CP(C)C1=CC(c2ccc(Cl)cc2)C1,CP(C)C1CC(c2ccc(Cl)cc2)C1,-126.1
phenyl,Clc1ccc(C2C=C(c3ccccc3)C2)cc1,Clc1ccc(C2CC(c3ccccc3)C2)cc1,-114.4

Proton affinity (±1.7 kJ/mol)

substituent,molecule,product,proton affinity (kJ/mol)
bromo,OC(Br)CCl,[OH2+]C(Br)CCl,729.7
4-nitrophenyl,O=[N+]([O-])c1ccc(C(O)CCl)cc1,O=[N+]([O-])c1ccc(C([OH2+])CCl)cc1,761.2
silyl,OC([SiH3])CCl,[OH2+]C([SiH3])CCl,776.3
methylthio,CSC(O)CCl,CSC([OH2+])CCl,781.7
hydroxymethyl,OCC(O)CCl,OCC([OH2+])CCl,801.7